## Acidities, calculated (gas phase, 298.15 K, machine-learned potential, ±0.5 kcal/mol)

### CP(C)(=O)Cc1ccc(N)cc1

| ion formed | atom | deprotonation enthalpy (kcal/mol) |
| --- | --- | --- |
| CP(C)(=O)Cc1ccc([NH-])cc1 | N | 358.7 |

### O=C(O)c1ccncc1

| ion formed | atom | deprotonation enthalpy (kcal/mol) |
| --- | --- | --- |
| O=C([O-])c1ccncc1 | O | 333.4 |